Deprotonation enthalpies, computed (isolated molecules, 298.15 K, ±2 kJ/mol):

N#CCC1COC(=O)C1

ion formed: atom; deprotonation enthalpy (kJ/mol)
N#CCC1[CH-]C(=O)OC1: C; 1487
N#C[CH-]C1COC(=O)C1: C; 1500

N#Cc1ccc(C2C(=O)OCC2CC(=O)O)cc1

N#Cc1ccc(C2C(=O)OCC2CC(=O)[O-])cc1: O; 1357
N#Cc1ccc([C-]2C(=O)OCC2CC(=O)O)cc1: C; 1385
N#Cc1ccc(C2C(=O)OCC2[CH-]C(=O)O)cc1: C; 1449

N#Cc1ccc(C2CCOC2=O)cc1

N#Cc1ccc([C-]2CCOC2=O)cc1: C; 1399

N#Cc1ccc(C2COC(=O)C2)cc1

N#Cc1ccc(C2[CH-]C(=O)OC2)cc1: C; 1482

N#Cc1ccc(C2COC(=O)C2C2CC2)cc1

N#Cc1ccc(C2COC(=O)[C-]2C2CC2)cc1: C; 1475

N#Cc1ccc(C2COC(=O)C2F)cc1

N#Cc1ccc(C2COC(=O)[C-]2F)cc1: C; 1478

N#Cc1ccc(C2COC(=O)C2[N+](=O)[O-])cc1

N#Cc1ccc(C2COC(=O)[C-]2[N+](=O)[O-])cc1: C; 1348

NC(=O)C1C(=O)OCC1O

NC(=O)[C-]1C(=O)OCC1O: C; 1404
[NH-]C(=O)C1C(=O)OCC1O: N; 1453
NC(=O)C1C(=O)OCC1[O-]: O; 1454

NC(=O)C1COC(=O)C1

[NH-]C(=O)C1COC(=O)C1: N; 1446
NC(=O)C1[CH-]C(=O)OC1: C; 1487
NC(=O)[C-]1COC(=O)C1: C; 1504

NC(=O)C1COC(=O)C1Br

[NH-]C(=O)C1COC(=O)C1Br: N; 1429
NC(=O)C1COC(=O)[C-]1Br: C; 1447

NC1C(=O)OCC1C1CCC1

N[C-]1C(=O)OCC1C1CCC1: C; 1534
[NH-]C1C(=O)OCC1C1CCC1: N; 1582

NC1COC(=O)C1

NC1[CH-]C(=O)OC1: C; 1520
[NH-]C1COC(=O)C1: N; 1581